Bonds broken and formed (computed, isolated molecules, 298.15 K, bond dissociation enthalpies in kcal/mol, ±0.5 kcal/mol)

O=[N+]([O-])c1[nH]ccc1F + CCl (chloromethane) → C[N+](=O)[O-] (nitromethane) + Fc1cc[nH]c1Cl: ΔH 1.3 kcal/mol
  broken: N-C in O=[N+]([O-])c1[nH]ccc1F 80.2, C-Cl in CCl (chloromethane) 83.6
  formed: N-C in C[N+](=O)[O-] (nitromethane) 60.5, C-Cl in Fc1cc[nH]c1Cl 102.0